**Effects of one substituent, computed (gas phase, 298.15 K, machine-learned potential, ±0.02 eV)**

Bond dissociation enthalpy

substituent	molecule	product	bond dissociation enthalpy (eV)
propargyl	C#CCCSSCOC(F)(F)F	C#CC[CH2] + FC(F)(F)OCS[S]	2.746
4-pyridyl	FC(F)(F)OCSSCc1ccncc1	FC(F)(F)OCS[S] + [CH2]c1ccncc1	2.241
H	CSSCOC(F)(F)F	[CH3] + FC(F)(F)OCS[S]	2.696
formyl	O=CCSSCOC(F)(F)F	[CH2]C=O + FC(F)(F)OCS[S]	2.340
2-oxopropyl	CC(=O)CCSSCOC(F)(F)F	[CH2]CC(C)=O + FC(F)(F)OCS[S]	2.752
vinyl	C=CCSSCOC(F)(F)F	[CH2]C=C + FC(F)(F)OCS[S]	2.116

substituent	molecule	product	bond dissociation enthalpy (eV)
formyl	CC(=O)Oc1ccc(C=O)o1	CC(=O)Oc1[c]cc(C=O)o1 + [H]	5.252
aminomethyl	CC(=O)Oc1ccc(CN)o1	CC(=O)Oc1[c]cc(CN)o1 + [H]	5.243
isopropyl	CC(=O)Oc1ccc(C(C)C)o1	CC(=O)Oc1[c]cc(C(C)C)o1 + [H]	5.244
bromo	CC(=O)Oc1ccc(Br)o1	CC(=O)Oc1[c]cc(Br)o1 + [H]	5.249
cyclopropyl	CC(=O)Oc1ccc(C2CC2)o1	CC(=O)Oc1[c]cc(C2CC2)o1 + [H]	5.244
chloro	CC(=O)Oc1ccc(Cl)o1	CC(=O)Oc1[c]cc(Cl)o1 + [H]	5.252
carboxy	CC(=O)Oc1ccc(C(=O)O)o1	CC(=O)Oc1[c]cc(C(=O)O)o1 + [H]	5.259
cyano	CC(=O)Oc1ccc(C#N)o1	CC(=O)Oc1[c]cc(C#N)o1 + [H]	5.273

Deprotonation enthalpy

substituent	molecule	product	deprotonation enthalpy (eV)
cyano	N#CC(N)C(=O)NCF	N#CC(N)C(=O)[N-]CF	14.631
mercapto	NC(S)C(=O)NCF	NC(S)C(=O)[N-]CF	14.951
dimethylamino	CN(C)C(N)C(=O)NCF	CN(C)C(N)C(=O)[N-]CF	15.168
acetamido	CC(=O)NC(N)C(=O)NCF	CC(=O)NC(N)C(=O)[N-]CF	15.044
formyl	NC(C=O)C(=O)NCF	NC(C=O)C(=O)[N-]CF	14.869
amino	NC(N)C(=O)NCF	NC(N)C(=O)[N-]CF	15.135
bromo	NC(Br)C(=O)NCF	NC(Br)C(=O)[N-]CF	14.737
methoxycarbonyl	COC(=O)C(N)C(=O)NCF	COC(=O)C(N)C(=O)[N-]CF	14.982